## Bond lengths and angles, computed (gas phase, atoms numbered as in the SMILES, hydrogens last)

### C=C[C@H](O/C=C\SC)c1cccs1

bond,length (Å)
C1=C2,1.330
C2-C3,1.500
C3-O4,1.423
O4-C5,1.362
C5=C6,1.333
C6-S7,1.747
S7-C8,1.802
C3-C9,1.501
C9:C10,1.368
C10:C11,1.422
C11:C12,1.365
C12:S13,1.711
S13:C9,1.719

angle,value (degrees)
C1-C2-C3,124.6
C2-C3-O4,108.2
C2-C3-C9,111.9
O4-C3-C9,111.6
C3-O4-C5,114.5
O4-C5-C6,120.7
C5-C6-S7,122.7
C6-S7-C8,98.7
C3-C9-C10,127.6
C3-C9-S13,121.1
C10-C9-S13,111.2
C9-C10-C11,112.8
C10-C11-C12,112.0
C11-C12-S13,112.0

### C=C[C@H](O/C=C\[N+](=O)[O-])C(F)(F)F

bond,length (Å)
C1=C2,1.329
C2-C3,1.497
C3-O4,1.414
O4-C5,1.336
C5=C6,1.337
C6-N7,1.438
N7=O8,1.227
N7-O9,1.224
C3-C10,1.528
C10-F11,1.324
C10-F12,1.336
C10-F13,1.339

angle,value (degrees)
C1-C2-C3,123.3
C2-C3-O4,109.4
C2-C3-C10,111.2
O4-C3-C10,108.8
C3-O4-C5,116.9
O4-C5-C6,125.1
C5-C6-N7,124.9
C6-N7-O8,115.7
C6-N7-O9,119.2
O8-N7-O9,125.0
C3-C10-F11,112.4
C3-C10-F12,109.8
C3-C10-F13,110.6
F11-C10-F12,108.5

### C=C[C@H](O/C=C/[N+](=O)[O-])C(F)F

bond,length (Å)
C1=C2,1.330
C2-C3,1.496
C3-O4,1.420
O4-C5,1.343
C5=C6,1.333
C6-N7,1.439
N7=O8,1.225
N7-O9,1.225
C3-C10,1.521
C10-F11,1.355
C10-F12,1.354

angle,value (degrees)
C1-C2-C3,124.3
C2-C3-O4,110.0
C2-C3-C10,111.0
O4-C3-C10,108.0
C3-O4-C5,116.4
O4-C5-C6,120.4
C5-C6-N7,118.9
C6-N7-O8,119.2
C6-N7-O9,116.0
O8-N7-O9,124.8
C3-C10-F11,109.4
C3-C10-F12,109.0
F11-C10-F12,107.5